Proton affinities, computed (isolated molecules, 298.15 K, ±2 kJ/mol):

**COC(=O)n1nccn1**

ion formed: atom | proton affinity (kJ/mol)
COC(=O)n1ncc[nH+]1: N | 855.6
COC(=[OH+])n1nccn1: O | 828.0
C[OH+]C(=O)n1nccn1: O | 737.7

**COC(=O)n1ncnn1**

COC(=O)n1nc[nH+]n1: N | 841.4
COC(=O)n1ncn[nH+]1: N | 803.9
COC(=O)n1nnc[nH+]1: N | 801.7
COC(=[OH+])n1ncnn1: O | 780.5
C[OH+]C(=O)n1ncnn1: O | 692.3